# Calculated geometry and vibrations of CC(=O)[C@@H]1CC[C@H](C#N)C1, C8H11NO (gas phase, Å, at the energy minimum)

21
C8H11NO
H 1.74 0.74 -0.05
H -0.22 1.10 -2.35
H 0.77 2.17 -0.43
H 0.66 -1.54 -1.12
C -0.71 -0.36 2.87
H -1.44 -1.39 0.16
C -0.34 0.51 0.48
N 2.67 0.35 -3.29
C 0.77 1.09 -0.42
H -0.77 0.61 3.37
H -1.02 1.28 0.84
O 1.32 -0.74 1.68
H -0.34 -1.10 3.57
C -0.11 -0.87 -1.50
H -1.72 -0.62 2.55
C 1.72 0.41 -2.64
C -1.11 -0.52 -0.40
C 0.21 -0.24 1.69
H -1.99 -0.04 -0.83
H -0.58 -1.33 -2.37
C 0.51 0.49 -1.81

Frequencies (harmonic, cm-1): 31, 55, 124, 138, 161, 224, 286, 302, 340, 492, 521, 527, 564, 608, 669, 748, 835, 889, 927, 958, 960, 1000, 1015, 1016, 1055, 1097, 1110, 1171, 1196, 1222, 1241, 1286, 1299, 1321, 1337, 1351, 1379, 1392, 1404, 1473, 1486, 1492, 1500, 1511, 1775, 2292, 3042, 3050, 3053, 3066, 3075, 3080, 3103, 3113, 3128, 3136, 3165
Zero-point energy: 465.3 kJ/mol
Entropy at 298.15 K (vibrations below 60 cm^-1 counted as 60): 412.9 J/(mol K)
Rotational constants (GHz): 2.962, 0.779, 0.710